**Enthalpies of homolysis of C=CCc1nnon1 (computed, isolated molecules, 298.15 K, machine-learned potential, ±0.02 eV)**

| bond | radicals formed | enthalpy of homolysis (eV) |
| --- | --- | --- |
| C-H | [CH]=CCc1nnon1 + [H] (hydrogen atom) | 4.846 |
| C-H | C=[C]Cc1nnon1 + [H] (hydrogen atom) | 4.741 |
| C-C | [CH2]C=C (allyl radical) + [c]1nnon1 | 4.395 |
| C-C | [CH]=C (vinyl radical) + [CH2]c1nnon1 | 3.956 |
| C-H | C=C[CH]c1nnon1 + [H] (hydrogen atom) | 3.460 |